## Heats of reaction (computed, isolated molecules, 298.15 K, machine-learned potential, ±0.6 kcal/mol)

reaction,reaction enthalpy (kcal/mol),ΔG (kcal/mol)
C#CCC(C)CF + ClCl (chlorine) -> C#CCC(C)(Cl)CF + Cl (hydrogen chloride),-31.1,-30.1